Computed forces (±0.009 eV/Å), one bond to hydrogen stretched or pressed. Atoms in the order of the SMILES, hydrogens last

molecule,bond,relaxed length (Å),length (Å),"force on H, away from its neighbour (eV/Å)",energy above the relaxed shape (eV)
COC[C@@H](O)[C@H](O)[SiH3],C1–H10,1.093,1.203,-2.559,0.156
C[S@@](=O)C1=CCC[C@H]1c1ccncc1,C7–H22,1.088,1.415,-4.478,0.991
CC(=O)O/C=C(\O)CO,C5–H13,1.075,1.182,-2.933,0.175
Cc1ccc(\C=C/C=C/C=C/[S@@](C)=O)cc1,C4–H21,1.080,0.950,6.715,0.384
CC(C)(C)CC(=O)/C=C/[C@@H]1CO1,C1–H15,1.091,0.960,6.357,0.366
N#CCC(=O)O/N=C/S,C3–H10,1.087,1.414,-4.582,1.012
CCCC(=N)OCS,C1–H9,1.090,1.003,3.692,0.147